Reaction enthalpies from bond strengths, computed (isolated molecules, 298.15 K, bond dissociation enthalpies in kJ/mol, ±2 kJ/mol)

CC(=O)OC(C)OO + ClCl (chlorine) → Cl (hydrogen chloride) + CC(OO)OC(=O)CCl; broken H-C in CC(=O)OC(C)OO 412.8, Cl-Cl in ClCl (chlorine) 242.0; formed H-Cl in Cl (hydrogen chloride) 431.1, C-Cl in CC(OO)OC(=O)CCl 316.5; ΔH 654.8 - 747.6 = -92.8 kJ/mol